# Electron affinities of radicals, computed (gas phase, 298.15 K, ±0.6 kcal/mol)

radical	anion	electron affinity (kcal/mol)
C#Cc1cc(C[NH])on1	C#Cc1cc(C[NH-])on1	32.8
CC(=O)[CH]OC(=O)c1cccc(O)c1	CC(=O)[CH-]OC(=O)c1cccc(O)c1	48.1
[CH2]C(=O)COC(=O)c1cccc(O)c1	[CH2-]C(=O)COC(=O)c1cccc(O)c1	52.0
CC(=O)COC(=O)c1cccc([O])c1	CC(=O)COC(=O)c1cccc([O-])c1	64.6
[C]#Cc1cc(CN)on1	[C-]#Cc1cc(CN)on1	83.4